**Bonds broken and formed, computed (isolated molecules, 298.15 K, bond dissociation enthalpies in kJ/mol, machine-learned potential, ±2 kJ/mol)**

C#CCCCC(C)C + OO -> C#CCCCO + CC(C)O; broken C-C in C#CCCCC(C)C 365.4, O-O in OO 209.5; formed C-O in C#CCCCO 396.4, C-O in CC(C)O 398.9; ΔH 574.9 - 795.3 = -220.4 kJ/mol